Letter cut from silver chloride, Ag16Cl16, computed

Root-mean-square spreads of the atoms along three axes (Å): as cut 4.8 × 3.9 × 1.1, relaxed 3.2 × 2.2 × 1.9

Energy released: 15.6 eV, ±2%

As cut (Å):
Ag -5.38 0.01 -0.01
Cl -5.38 0.01 2.72
Ag -5.40 -0.02 5.39
Cl -5.40 0.02 8.11
Ag -5.42 0.02 10.81
Ag -2.70 -2.70 5.38
Cl -2.74 -0.00 0.04
Ag -2.69 -0.01 2.70
Cl -2.69 -0.00 5.38
Ag -2.74 -0.02 8.08
Cl -2.69 0.02 10.78
Ag -2.66 0.01 13.49
Cl -0.01 -2.72 5.39
Ag -0.03 0.02 5.39
Ag 2.68 -2.67 5.40
Cl 2.65 0.05 5.43
Cl 5.42 -2.70 0.02
Ag 5.41 -2.71 2.71
Cl 5.39 -2.69 5.38
Ag 5.40 -2.72 8.09
Cl 5.39 -2.74 10.79
Ag 5.44 -0.01 0.03
Cl 5.41 -0.01 2.68
Ag 5.42 -0.02 5.40
Cl 5.39 -0.00 8.14
Ag 5.44 0.00 10.78
Cl 5.39 -0.02 13.52
Cl 8.13 -0.00 0.00
Ag 8.11 -0.01 2.70
Cl 8.08 0.02 5.43
Ag 8.10 -0.00 8.13
Cl 8.08 0.01 10.79

Relaxed (Å):
Ag (-3.70, -0.64, 3.33); Cl (-4.82, -0.93, 5.36); Ag (-2.59, -1.36, 6.19); Cl (-0.93, -3.18, 6.44); Ag (3.70, 0.34, 9.55); Ag (-0.23, 0.40, 5.13); Cl (-2.61, -0.29, 1.28); Ag (-1.59, 1.37, 2.61); Cl (-0.93, 3.13, 4.06); Ag (0.73, -2.67, 8.19); Cl (-1.33, 0.75, 7.21); Ag (0.99, 0.33, 8.01); Cl (0.89, -0.47, 3.16); Ag (1.40, 2.97, 4.37); Ag (3.17, 0.47, 4.06); Cl (3.73, 2.87, 4.59); Cl (2.45, -4.31, 4.00); Ag (3.66, -2.48, 3.14); Cl (2.81, -0.92, 6.34); Ag (0.91, -2.44, 4.91); Cl (2.61, -4.54, 8.21); Ag (3.78, -3.66, 6.12); Cl (4.95, -0.62, 2.44); Ag (4.40, 1.61, 6.90); Cl (2.67, 2.30, 8.51); Ag (3.83, -2.82, 9.35); Cl (1.49, -1.22, 10.05); Cl (6.20, -2.99, 6.33); Ag (5.82, -1.14, 4.70); Cl (6.62, 0.78, 6.27); Ag (5.90, -0.96, 7.93); Cl (5.40, -1.25, 10.35)